# Cube of single atoms of S and Zn, Zn17S2, computed

Start (Å):
Zn (-0.06, -0.00, -0.08); Zn (2.41, -0.09, -0.04); Zn (4.73, -0.09, -0.05); Zn (4.91, 2.06, -0.08); Zn (5.03, 4.40, -0.00); Zn (3.11, 5.05, 0.04); Zn (0.80, 5.00, -0.09); Zn (-0.02, 3.37, 0.06); Zn (0.01, -0.02, 3.63); Zn (3.39, 0.00, 5.01); Zn (5.00, 0.79, 5.04); Zn (4.98, 3.15, 5.13); Zn (4.48, 4.98, 5.08); Zn (2.12, 5.11, 4.95); Zn (-0.01, 4.73, 5.00); Zn (0.04, 2.42, 4.97); S (4.82, -0.04, 2.42); Zn (5.00, 4.98, 2.49); S (-0.07, 4.91, 2.40)

Relaxed: Zn17S2
Energy released: 17.4 eV, ±2%

Heated to 2200 K, 1.5 ps at each temperature: Zn10S2 and 7 Zn

---

# House of single atoms of Al and O, Al8O8

Start (Å):
Al (-3.41, 0.07, 0.01); Al (-1.86, -0.01, 0.01); Al (-0.22, -0.02, -0.06); Al (1.50, 0.01, 0.09); Al (2.94, 0.04, -0.01); O (3.44, 1.08, -0.01); O (3.46, 2.74, 0.04); O (3.48, 4.39, 0.02); O (2.37, 5.61, 0.07); Al (1.30, 6.81, -0.03); Al (0.14, 7.82, -0.00); O (-0.98, 7.01, -0.01); O (-2.14, 5.84, 0.02); Al (-3.22, 4.77, 0.06); O (-3.33, 3.18, 0.03); O (-3.43, 1.58, 0.07)

Relaxed: Al5O5 and Al3O3
Energy released: 2101 kcal/mol, ±2%

Relaxed positions (Å):
Al (-3.89, -0.14, 0.42); Al (-1.19, 1.86, 0.11); Al (1.16, 0.94, -0.30); Al (3.33, -0.25, -0.35); Al (5.92, -2.32, 0.25); O (4.58, -1.30, 0.03); O (3.42, 0.88, -1.69); O (2.09, 1.58, -1.63); O (-1.41, 6.30, 1.62); Al (-1.90, 7.51, 0.49); Al (-2.33, 10.84, 0.67); O (-2.12, 9.16, 0.59); O (-2.11, 6.37, -0.79); Al (-1.61, 5.16, 0.35); O (-1.41, 3.52, 0.25); O (-2.50, 0.81, 0.28)

---

# Pair of linked rings of single atoms of S and Zn, Zn12S12

Start (Å):
Zn (4.37, 0.07, 0.05); Zn (3.66, 2.11, -0.07); Zn (1.89, 3.59, 0.03); Zn (0.04, 4.10, -0.08); Zn (-2.19, 3.77, -0.02); Zn (-3.57, 2.11, 0.03); Zn (-4.10, 0.07, -0.03); Zn (-3.55, -2.19, -0.10); Zn (-2.09, -3.75, 0.02); Zn (-0.06, -4.30, -0.00); Zn (2.07, -3.56, 0.07); Zn (3.57, -2.05, 0.00); S (8.74, 0.05, -0.00); S (7.98, 0.05, 2.19); S (6.30, 0.05, 3.49); S (4.44, 0.20, 4.13); S (2.13, 0.07, 3.85); S (0.62, 0.00, 1.96); S (0.23, 0.04, -0.07); S (0.86, 0.02, -2.10); S (2.25, -0.03, -3.73); S (4.37, 0.04, -4.14); S (6.45, 0.10, -3.48); S (7.99, -0.04, -2.06)

Relaxed: Zn12S12
Energy released: 542 kcal/mol, ±2%

Heated to 2200 K, 1.5 ps at each temperature: Zn8S12 and 4 Zn

---

# Spring of single atoms of O, O25

Start (Å):
O (2.20, -0.03, 0.10); O (1.64, 1.21, 0.29); O (0.53, 2.10, 0.53); O (-0.71, 2.00, 0.85); O (-1.77, 1.12, 1.16); O (-2.03, -0.08, 1.43); O (-1.47, -1.38, 1.74); O (-0.39, -2.05, 1.91); O (0.85, -1.76, 2.16); O (1.72, -0.94, 2.51); O (2.07, 0.40, 2.75); O (1.36, 1.42, 3.09); O (0.22, 2.01, 3.29); O (-1.04, 1.87, 3.60); O (-1.84, 0.80, 3.82); O (-1.90, -0.52, 4.10); O (-1.17, -1.57, 4.48); O (-0.00, -2.26, 4.75); O (1.29, -1.53, 4.91); O (1.99, -0.62, 5.33); O (2.03, 0.84, 5.63); O (1.16, 1.72, 5.76); O (-0.12, 2.04, 6.08); O (-1.39, 1.63, 6.44); O (-2.07, 0.44, 6.63)

Relaxed: 12 O2 and O
Energy released: 1069 kcal/mol, ±2%

Relaxed positions (Å):
O (3.69, -0.36, -0.25); O (2.69, 0.30, -0.38); O (0.79, 2.55, 0.24); O (0.22, 3.61, 0.33); O (-2.33, 1.57, 0.94); O (-1.74, 0.52, 1.00); O (-2.18, -2.38, 1.90); O (-2.00, -3.57, 1.88); O (0.90, -2.15, 2.47); O (1.91, -1.63, 2.06); O (3.71, 0.96, 2.80); O (2.62, 1.47, 2.64); O (-0.24, 2.27, 3.27); O (-0.84, 3.31, 3.42); O (-2.96, 0.76, 4.13); O (-2.13, -0.11, 4.18); O (-1.85, -3.30, 5.16); O (-0.78, -2.77, 5.00); O (0.92, -0.12, 4.93); O (1.96, -0.62, 5.27); O (2.80, 2.50, 5.71); O (1.81, 3.15, 5.46); O (-0.59, 1.75, 6.47); O (-2.78, 0.14, 7.45); O (-2.48, -1.02, 7.26)

---

# Table of single atoms of Mg and O, Mg13O9

Start (Å):
Mg -4.52 -2.96 0.04
O -2.43 -2.94 0.00
O -0.27 -2.95 -0.06
Mg 1.97 -2.91 -0.01
Mg 4.00 -3.10 -0.02
Mg 4.55 -1.30 -0.08
Mg 4.57 0.85 0.07
O 4.58 2.99 -0.07
Mg 2.43 2.99 -0.03
O 0.19 3.05 0.03
O -2.05 3.04 0.07
O -3.99 2.95 -0.08
Mg -4.56 1.38 0.01
O -4.48 -0.95 0.11
Mg -4.41 -3.07 -2.31
Mg -4.49 -3.06 -4.38
Mg -4.55 2.95 -2.29
O -4.48 2.98 -4.55
Mg 4.53 -2.93 -2.21
O 4.58 -2.97 -4.44
Mg 4.49 2.89 -2.28
Mg 4.49 2.96 -4.44

Relaxed: Mg13O9
Energy released: 43.8 eV, ±2%

Relaxed positions (Å):
Mg -0.82 0.26 -0.28
O 2.03 -3.85 -2.36
O 0.06 -1.33 -0.72
Mg 0.64 -2.98 -1.28
Mg 1.79 -5.53 -1.30
Mg 3.56 -2.44 -1.89
Mg 1.79 -0.35 -0.69
O 0.91 1.34 -0.27
Mg -0.19 2.70 0.59
O -0.68 4.14 1.85
O -2.01 4.16 2.01
O -4.95 2.96 1.05
Mg -3.17 2.70 1.15
O -1.78 1.65 0.48
Mg 2.20 -4.18 -4.25
Mg 2.71 -4.53 -6.91
Mg -6.53 3.71 0.76
O -8.19 4.48 0.41
Mg 4.52 -2.21 -4.67
O 3.45 -3.52 -5.50
Mg 1.77 2.52 -1.62
Mg 3.03 0.21 -3.47

---

# Tree of single atoms of O and P, P6O6

Start (Å):
O 0.03 0.03 -0.01
P -0.03 1.88 -0.07
O 0.10 3.48 -0.02
P -0.07 5.08 0.01
O 0.02 6.83 0.01
P 0.06 8.52 0.02
O -3.68 3.64 0.01
P -1.80 2.99 -0.01
O 1.77 3.09 0.06
P 3.49 3.65 0.13
O -2.32 6.82 0.01
P 2.41 6.66 0.05

Relaxed: P6O6
Energy released: 27.6 eV, ±2%

Relaxed positions (Å):
O (-0.40, 0.46, 0.20); P (1.00, 0.85, 0.17); O (-1.07, 4.16, -0.83); P (-0.05, 5.32, -1.39); O (0.21, 8.06, -0.01); P (-0.78, 7.01, -0.20); O (-0.68, 4.79, 1.56); P (-1.42, 3.83, 0.73); O (1.04, 2.48, 0.10); P (2.40, 3.45, 0.22); O (-2.21, 6.94, 0.05); P (1.92, 5.31, -0.41)